A relaxed molecule, computed positions (Å). Atoms in no particular order

H1: at (4.31, -0.68, 0.98)
H2: at (2.90, 0.48, -0.70)
H3: at (-0.94, -1.24, -1.37)
C4: at (2.46, -0.18, 0.04)
C5: at (1.09, -0.38, 0.03)
H6: at (-4.03, 0.21, -1.22)
C7: at (2.66, -1.69, 1.92)
C8: at (-1.93, 0.63, -1.41)
H9: at (0.82, -2.53, 2.63)
C10: at (1.29, -1.87, 1.91)
C11: at (-0.84, 2.62, 0.25)
C12: at (-0.87, -0.17, -1.22)
C13: at (0.49, -1.22, 0.97)
C14: at (3.24, -0.83, 0.98)
H15: at (3.27, -2.20, 2.64)
C16: at (-3.22, 0.07, -1.94)
H17: at (-0.59, -1.35, 0.98)
H18: at (-3.50, 0.57, -2.86)
H19: at (0.19, 2.61, -0.08)
H20: at (-1.00, 1.87, 1.01)
S21: at (-1.99, 2.36, -1.12)
H22: at (-3.11, -1.00, -2.15)
H23: at (-1.09, 3.61, 0.64)
O24: at (0.37, 0.31, -0.91)

Bonds of each atom but hydrogen, with their lengths:
C4: H2 1.08, C5 1.38, C14 1.38
C5: C4 1.38, C13 1.40, O24 1.37
C7: C10 1.38, C14 1.40, H15 1.07
C8: C12 1.34, C16 1.50, S21 1.76
C10: C7 1.38, H9 1.08, C13 1.40
C11: H19 1.08, H20 1.08, S21 1.81, H23 1.09
C12: H3 1.08, C8 1.34, O24 1.37
C13: C5 1.40, C10 1.40, H17 1.09
C14: H1 1.08, C4 1.38, C7 1.40
C16: H6 1.09, C8 1.50, H18 1.08, H22 1.10
S21: C8 1.76, C11 1.81
O24: C5 1.37, C12 1.37

Double bond: C8=C12
Aromatic bonds: C4:C5, C4:C14, C5:C13, C7:C10, C7:C14, C10:C13

SMILES: CS/C(C)=C\Oc1ccccc1

Atoms in the order of the SMILES: C11, S21, C8, C16, C12, O24, C5, C13, C10, C7, C14, C4